Bond strengths (computed, gas phase, 298.15 K, ±2 kJ/mol):

COc1nc(N(C)C)cs1:

bond: radicals formed, bond dissociation enthalpy (kJ/mol)
C-H: COc1nc(N(C)C)[c]s1 + hydrogen atom ([H]), 455.2
C-O: methoxy radical (C[O]) + CN(C)c1cs[c]n1, 435.1
C-N: COc1n[c]cs1 + C[N]C, 417.9
C-H: [CH2]Oc1nc(N(C)C)cs1 + hydrogen atom ([H]), 415.1
C-H: [CH2]N(C)c1csc(OC)n1 + hydrogen atom ([H]), 383.5
C-N: C[N]c1csc(OC)n1 + methyl radical ([CH3]), 281.5
C-O: methyl radical ([CH3]) + CN(C)c1csc([O])n1, 203.6

NCOC(=O)c1cccc([N+](=O)[O-])c1:

C-H: NCOC(=O)c1[c]c([N+](=O)[O-])ccc1 + hydrogen atom ([H]), 488.1
C-H: NCOC(=O)c1cc[c]c([N+](=O)[O-])c1 + hydrogen atom ([H]), 484.2
C-H: NCOC(=O)c1[c]ccc([N+](=O)[O-])c1 + hydrogen atom ([H]), 483.3
C-H: NCOC(=O)c1c[c]cc([N+](=O)[O-])c1 + hydrogen atom ([H]), 476.1
C-C: NCO[C]=O + O=[N+]([O-])c1c[c]ccc1, 450.7
N-H: [NH]COC(=O)c1cccc([N+](=O)[O-])c1 + hydrogen atom ([H]), 440.6
C-O: NC[O] + O=[C]c1cccc([N+](=O)[O-])c1, 428.2
C-H: N[CH]OC(=O)c1cccc([N+](=O)[O-])c1 + hydrogen atom ([H]), 410.7
C-N: amino radical ([NH2]) + [CH2]OC(=O)c1cccc([N+](=O)[O-])c1, 386.1
C-O: [CH2]N + [O]C(=O)c1cccc([N+](=O)[O-])c1, 378.3
C-N: NCOC(=O)c1c[c]ccc1 + O=[N+][O-], 305.2

CC(=O)CC1CCC=C1C=O:

C-H: CC(=O)CC1CC[C]=C1C=O + hydrogen atom ([H]), 476.7
C-C: CC(=O)CC1[C]=CCC1 + formyl radical ([CH]=O), 428.0
C-H: CC(=O)CC1[CH]CC=C1C=O + hydrogen atom ([H]), 407.7
C-H: [CH2]C(=O)CC1CCC=C1C=O + hydrogen atom ([H]), 403.2
C-H: CC(=O)[CH]C1CCC=C1C=O + hydrogen atom ([H]), 387.7
C-H: CC(=O)CC1CCC=C1[C]=O + hydrogen atom ([H]), 378.5
C-H: CC(=O)C[C]1CCC=C1C=O + hydrogen atom ([H]), 357.3
C-C: acetyl radical (C[C]=O) + [CH2]C1CCC=C1C=O, 356.0
C-C: methyl radical ([CH3]) + O=[C]CC1CCC=C1C=O, 354.7
C-H: CC(=O)CC1C[CH]C=C1C=O + hydrogen atom ([H]), 333.0
C-C: [CH2]C(C)=O + O=CC1=CCC[CH]1, 302.0

CC(=O)c1cocc1C(C)=O:

C-H: CC(=O)c1[c]occ1C(C)=O + hydrogen atom ([H]), 498.3
C-C: acetyl radical (C[C]=O) + CC(=O)c1[c]coc1, 428.6
C-H: [CH2]C(=O)c1cocc1C(C)=O + hydrogen atom ([H]), 400.2
C-C: methyl radical ([CH3]) + CC(=O)c1cocc1[C]=O, 353.1

COc1cncc(C=O)c1:

C-H: COc1[c]c(C=O)cnc1 + hydrogen atom ([H]), 478.8
C-H: COc1cn[c]c(C=O)c1 + hydrogen atom ([H]), 455.1
C-H: COc1[c]ncc(C=O)c1 + hydrogen atom ([H]), 446.9
C-O: methoxy radical (C[O]) + O=Cc1c[c]cnc1, 429.7
C-C: COc1c[c]cnc1 + formyl radical ([CH]=O), 414.3
C-H: [CH2]Oc1cncc(C=O)c1 + hydrogen atom ([H]), 412.5
C-H: COc1cncc([C]=O)c1 + hydrogen atom ([H]), 382.8
C-O: methyl radical ([CH3]) + [O]c1cncc(C=O)c1, 286.7

[O-][N+]#Cc1ccc(Cl)cc1:

C-H: [O-][N+]#Cc1c[c]c(Cl)cc1 + hydrogen atom ([H]), 480.9
C-H: [O-][N+]#Cc1[c]cc(Cl)cc1 + hydrogen atom ([H]), 479.4
C-C: [C]#[N+][O-] + Clc1cc[c]cc1, 463.5
C-Cl: [O-][N+]#Cc1cc[c]cc1 + chlorine atom ([Cl]), 404.7

CC(C)CC=CS:

C-H: CC(C)C[C]=CS + hydrogen atom ([H]), 450.4
C-H: CC(C)CC=[C]S + hydrogen atom ([H]), 438.1
C-H: [CH2]C(C)CC=CS + hydrogen atom ([H]), 426.7
C-C: [CH2]C(C)C + [CH]=CS, 425.3
C-H: C[C](C)CC=CS + hydrogen atom ([H]), 407.2
C-C: methyl radical ([CH3]) + C[CH]CC=CS, 371.6
C-S: [CH]=CCC(C)C + sulfanyl radical ([SH]), 364.4
C-H: CC(C)[CH]C=CS + hydrogen atom ([H]), 348.2
S-H: CC(C)CC=C[S] + hydrogen atom ([H]), 332.7
C-C: isopropyl radical (C[CH]C) + [CH2]C=CS, 297.9

C1=NNCC1:

C-H: [C]1=NNCC1 + hydrogen atom ([H]), 468.2
C-H: [CH]1CC=NN1 + hydrogen atom ([H]), 376.1
N-H: C1=N[N]CC1 + hydrogen atom ([H]), 363.1
C-H: [CH]1C=NNC1 + hydrogen atom ([H]), 339.3